Molecules relaxed and distorted, calculated positions (Å). Atoms in the order of the SMILES, hydrogens last

CSCOC(=O)CF:

Relaxed:
atom  x (Å)   y (Å)   z (Å)
C1    1.424   -1.664  1.082
S2    -0.027  -1.130  2.013
C3    -0.217  0.557   1.459
O4    -1.002  0.710   0.261
C5    -0.325  0.695   -0.898
O6    0.861   0.578   -1.014
C7    -1.311  0.851   -2.033
F8    -0.655  0.877   -3.231
H9    2.229   -0.943  1.192
H10   1.727   -2.611  1.523
H11   1.200   -1.805  0.031
H12   0.755   1.020   1.313
H13   -0.782  1.077   2.225
H14   -1.870  1.776   -1.904
H15   -2.005  0.011   -2.018

4.124 eV higher:
atom  x (Å)   y (Å)   z (Å)
C1    1.304   -1.656  1.027
S2    -0.033  -1.258  2.065
C3    -0.250  0.496   1.510
O4    -1.095  0.928   0.243
C5    -0.225  0.686   -1.053
O6    0.870   0.554   -1.068
C7    -1.170  0.766   -1.912
F8    -0.677  0.813   -3.172
H9    2.218   -0.896  1.155
H10   1.703   -2.718  1.409
H11   1.263   -1.659  0.048
H12   0.750   1.004   1.346
H13   -0.674  1.165   2.159
H14   -1.877  1.772   -1.982
H15   -1.949  0.003   -2.088

C=C/C=C(/C(=O)C1CCC1)C1CC1:

Relaxed:
atom  x (Å)   y (Å)   z (Å)
C1    1.139   -0.669  3.587
C2    1.024   -1.164  2.346
C3    0.720   -0.324  1.205
C4    0.590   -0.737  -0.074
C5    0.410   0.266   -1.166
O6    0.467   -0.086  -2.330
C7    0.139   1.708   -0.813
C8    -1.234  2.047   -0.170
C9    -1.276  3.312   -1.053
C10   -0.214  2.663   -1.968
C11   0.676   -2.157  -0.507
C12   -0.118  -3.234  0.185
C13   -0.506  -2.779  -1.191
H14   0.995   0.386   3.784
H15   1.379   -1.304  4.426
H16   1.180   -2.220  2.172
H17   0.619   0.733   1.423
H18   0.952   2.107   -0.205
H19   -1.273  2.170   0.910
H20   -1.990  1.321   -0.472
H21   -0.874  4.174   -0.523
H22   -2.230  3.583   -1.500
H23   0.579   3.292   -2.361
H24   -0.664  2.104   -2.786
H25   1.639   -2.452  -0.906
H26   0.339   -4.206  0.296
H27   -0.756  -2.934  1.001
H28   -0.315  -3.430  -2.030
H29   -1.393  -2.171  -1.281

1.110 eV higher:
atom  x (Å)   y (Å)   z (Å)
C1    1.139   -0.669  3.587
C2    1.024   -1.164  2.346
C3    0.720   -0.324  1.205
C4    0.590   -0.737  -0.074
C5    0.410   0.266   -1.166
O6    0.467   -0.086  -2.330
C7    0.139   1.708   -0.813
C8    -1.227  2.022   -0.386
C9    -1.276  3.312   -1.053
C10   -0.214  2.663   -1.968
C11   0.676   -2.157  -0.507
C12   -0.118  -3.234  0.185
C13   -0.506  -2.779  -1.191
H14   0.995   0.386   3.784
H15   1.379   -1.304  4.426
H16   1.180   -2.220  2.172
H17   0.619   0.733   1.423
H18   0.952   2.107   -0.205
H19   -1.273  2.170   0.910
H20   -1.990  1.321   -0.472
H21   -0.874  4.174   -0.523
H22   -2.230  3.583   -1.500
H23   0.579   3.292   -2.361
H24   -0.664  2.104   -2.786
H25   1.639   -2.452  -0.906
H26   0.339   -4.206  0.296
H27   -0.756  -2.934  1.001
H28   -0.315  -3.430  -2.030
H29   -1.393  -2.171  -1.281